# Tautomeric equilibria, calculated (isolated molecules, 298.15 K, from a machine-learned potential, ±3 kJ/mol)

tautomer A: tautomer B | ΔH (A to B) (kJ/mol) | ΔG (A to B) (kJ/mol) | B at equilibrium (%)
CCN(C)C(=O)COC: CCN(C)C(O)=COC | 91 | 93 | <1
C#COCCC1COc2cc(CN)c(N)nc2C1: C#COCCC1C=C2N=C(N)C(CN)C=C2OC1 | 91 | 87 | <1
C#COCCC1COc2cc(CN)c(N)nc2C1: C#COCCC1COc2cc(CN)c(=N)[nH]c2C1 | 76 | 74 | <1
C#COCCC1COc2cc(CN)c(N)nc2C1: C#COCCC1C=C2NC(=N)C(CN)C=C2OC1 | 109 | 106 | <1
C#COCCC1COc2cc(CN)c(N)nc2C1: C#COCCC1C=C2NC(N)=C(CN)C=C2OC1 | 111 | 107 | <1
C#CCc1ccncn1: C#CC=C1C=CNC=N1 | 52 | 51 | <1
C#CCc1ccncn1: C#CC=C1C=CN=CN1 | 36 | 37 | <1